Conformers (calculated, gas phase, atoms numbered as in the SMILES, hydrogens last, from a machine-learned potential, ±0.4 kJ/mol)

CC(C)(C)N1CCCC[C@@H](C#CN)C1:

| conformer | shape | energy above the lowest (kJ/mol) |
| --- | --- | --- |
| 1 | C1-C2-N5-C6 -74° | 0.0 |
| 2 | C1-C2-N5-C6 175° | 3.4 |
| 3 | C1-C2-N5-C6 -160° | 10.9 |
| 4 | C1-C2-N5-C6 -55° | 12.5 |
| 5 | C1-C2-N5-C6 -171° | 19.7 |

CC(C)(C)N1CCCC[C@@H]1C(N)=O:

| conformer | shape | energy above the lowest (kJ/mol) |
| --- | --- | --- |
| 1 | C1-C2-N5-C6 35°; C9-C10-C11-N12 -155°; C10-C11-N12-H32 179°; C2 on N5 axial; C11 on C10 axial | 0.0 |
| 2 | C1-C2-N5-C6 49°; C9-C10-C11-N12 99°; C10-C11-N12-H32 -6°; C2 on N5 equatorial; C11 on C10 axial | 6.9 |
| 3 | C1-C2-N5-C6 -66°; C9-C10-C11-N12 -84°; C10-C11-N12-H32 -176°; C2 on N5 equatorial; C11 on C10 equatorial | 9.5 |
| 4 | C1-C2-N5-C6 -76°; C9-C10-C11-N12 -111°; C10-C11-N12-H32 -15° | 10.4 |

CC(C)(C)N1CCN[C@@H]1SC[C@@H]1CCC[C@@H]2NCC[C@@H]12:

| conformer | shape | energy above the lowest (kJ/mol) |
| --- | --- | --- |
| 1 | C1-C2-N5-C6 55°; N8-C9-S10-C11 -68°; C9-S10-C11-C12 -85°; S10-C11-C12-C13 -66°; C11 on C12 equatorial; N17 on C16 equatorial; C19 on C20 equatorial | 0.0 |
| 2 | C1-C2-N5-C6 170°; N8-C9-S10-C11 76°; C9-S10-C11-C12 -95°; S10-C11-C12-C13 -63°; C11 on C12 equatorial; N17 on C16 equatorial; C19 on C20 equatorial | 0.1 |
| 3 | C1-C2-N5-C6 -67°; N8-C9-S10-C11 77°; C9-S10-C11-C12 80°; S10-C11-C12-C13 -161°; C11 on C12 equatorial; N17 on C16 equatorial; C19 on C20 equatorial | 0.9 |
| 4 | C1-C2-N5-C6 53°; N8-C9-S10-C11 72°; C9-S10-C11-C12 167°; S10-C11-C12-C13 -66°; C11 on C12 equatorial; N17 on C16 equatorial; C19 on C20 equatorial | 1.1 |
| 5 | C1-C2-N5-C6 180°; N8-C9-S10-C11 62°; C9-S10-C11-C12 88°; S10-C11-C12-C13 57°; C11 on C12 equatorial; N17 on C16 equatorial; C19 on C20 equatorial | 6.0 |